Conformers (calculated, gas phase, atoms numbered as in the SMILES, hydrogens last, ±0.4 kJ/mol)

**N[C@]1(NO)CCC[C@@H](C=O)C1**

{"conformer": "1", "shape": "H12-N1-C2-N3 -50°; N1-C2-N3-O4 49°; C2-N3-O4-H15 124°; C7-C8-C9-O10 1°; N1 on C2 axial; N3 on C2 equatorial; C9 on C8 equatorial", "delta_e_kj_per_mol": 0.0}
{"conformer": "2", "shape": "H12-N1-C2-N3 -53°; N1-C2-N3-O4 -68°; C2-N3-O4-H15 127°; C7-C8-C9-O10 121°; N1 on C2 axial; N3 on C2 equatorial; C9 on C8 equatorial", "delta_e_kj_per_mol": 0.5}
{"conformer": "3", "shape": "H12-N1-C2-N3 57°; N1-C2-N3-O4 -57°; C2-N3-O4-H15 -124°; C7-C8-C9-O10 -19°; N1 on C2 equatorial; N3 on C2 axial; C9 on C8 axial", "delta_e_kj_per_mol": 2.8}
{"conformer": "4", "shape": "H12-N1-C2-N3 -67°; N1-C2-N3-O4 173°; C2-N3-O4-H15 124°; C7-C8-C9-O10 127°; N1 on C2 axial; N3 on C2 equatorial; C9 on C8 equatorial", "delta_e_kj_per_mol": 3.4}
{"conformer": "5", "shape": "H12-N1-C2-N3 -177°; N1-C2-N3-O4 55°; C2-N3-O4-H15 125°; C7-C8-C9-O10 -121°; N1 on C2 axial; N3 on C2 equatorial; C9 on C8 equatorial", "delta_e_kj_per_mol": 8.3}

**N[C@]1(O)[C@@H](CNCCO)[C@H]1NC(=O)NC1CCCCCC1**

{"conformer": "1", "shape": "H22-N1-C2-O3 59°; N1-C2-O3-H24 -111°; C2-C4-C5-N6 -49°; C4-C5-N6-C7 179°; C5-N6-C7-C8 175°; hydrogen bond O3-H···N6 1.89 Å", "delta_e_kj_per_mol": 0.0}
{"conformer": "2", "shape": "H22-N1-C2-O3 57°; N1-C2-O3-H24 86°; C2-C4-C5-N6 -67°; C4-C5-N6-C7 -53°; C5-N6-C7-C8 -73°; hydrogen bond O3-H···O13 1.90 Å", "delta_e_kj_per_mol": 6.0}
{"conformer": "3", "shape": "H22-N1-C2-O3 54°; N1-C2-O3-H24 81°; C2-C4-C5-N6 -180°; C4-C5-N6-C7 -59°; C5-N6-C7-C8 -82°; hydrogen bond O3-H···O13 1.94 Å; hydrogen bond N11-H···O9 2.12 Å", "delta_e_kj_per_mol": 12.8}
{"conformer": "4", "shape": "H22-N1-C2-O3 -54°; N1-C2-O3-H24 -95°; C2-C4-C5-N6 -107°; C4-C5-N6-C7 54°; C5-N6-C7-C8 85°; hydrogen bond O3-H···O9 1.84 Å", "delta_e_kj_per_mol": 19.7}
{"conformer": "5", "shape": "H22-N1-C2-O3 -126°; N1-C2-O3-H24 64°; C2-C4-C5-N6 45°; C4-C5-N6-C7 -180°; C5-N6-C7-C8 -87°; hydrogen bond N6-H···O3 2.12 Å; hydrogen bond N11-H···N6 2.04 Å", "delta_e_kj_per_mol": 24.0}

**N[C@]1(O)[C@@H](CNCCO)[C@@H]1NC(=O)NC1CCCCCC1**

{"conformer": "1", "shape": "H22-N1-C2-O3 94°; N1-C2-O3-H24 49°; C2-C4-C5-N6 -80°; C4-C5-N6-C7 160°; C5-N6-C7-C8 -63°; hydrogen bond O9-H···O3 2.01 Å", "delta_e_kj_per_mol": 0.0}
{"conformer": "2", "shape": "H22-N1-C2-O3 174°; N1-C2-O3-H24 -51°; C2-C4-C5-N6 146°; C4-C5-N6-C7 -165°; C5-N6-C7-C8 -74°; hydrogen bond N14-H···N6 2.19 Å", "delta_e_kj_per_mol": 0.4}
{"conformer": "3", "shape": "H22-N1-C2-O3 -49°; N1-C2-O3-H24 -104°; C2-C4-C5-N6 -59°; C4-C5-N6-C7 174°; C5-N6-C7-C8 65°; hydrogen bond O3-H···N6 2.02 Å", "delta_e_kj_per_mol": 6.6}
{"conformer": "4", "shape": "H22-N1-C2-O3 -174°; N1-C2-O3-H24 55°; C2-C4-C5-N6 147°; C4-C5-N6-C7 -179°; C5-N6-C7-C8 85°; hydrogen bond N14-H···N1 2.21 Å", "delta_e_kj_per_mol": 11.4}
{"conformer": "5", "shape": "H22-N1-C2-O3 67°; N1-C2-O3-H24 -103°; C2-C4-C5-N6 -59°; C4-C5-N6-C7 173°; C5-N6-C7-C8 64°; hydrogen bond O3-H···N6 2.04 Å", "delta_e_kj_per_mol": 21.8}

**N[C@@]1(O)[C@@H](CNCCO)[C@H]1NC(=O)NC1CCCCCC1**

{"conformer": "1", "shape": "H22-N1-C2-O3 -77°; N1-C2-O3-H24 -45°; C2-C4-C5-N6 -72°; C4-C5-N6-C7 -169°; C5-N6-C7-C8 -75°; hydrogen bond O9-H···N6 2.12 Å", "delta_e_kj_per_mol": 0.0}
{"conformer": "2", "shape": "H22-N1-C2-O3 56°; N1-C2-O3-H24 70°; C2-C4-C5-N6 155°; C4-C5-N6-C7 60°; C5-N6-C7-C8 163°; hydrogen bond O9-H···N6 2.26 Å", "delta_e_kj_per_mol": 3.3}
{"conformer": "3", "shape": "H22-N1-C2-O3 38°; N1-C2-O3-H24 73°; C2-C4-C5-N6 -83°; C4-C5-N6-C7 158°; C5-N6-C7-C8 -69°; hydrogen bond N1-H···O9 2.27 Å", "delta_e_kj_per_mol": 10.9}
{"conformer": "4", "shape": "H22-N1-C2-O3 41°; N1-C2-O3-H24 -87°; C2-C4-C5-N6 -66°; C4-C5-N6-C7 -174°; C5-N6-C7-C8 -177°", "delta_e_kj_per_mol": 15.1}
{"conformer": "5", "shape": "H22-N1-C2-O3 -164°; N1-C2-O3-H24 46°; C2-C4-C5-N6 30°; C4-C5-N6-C7 -170°; C5-N6-C7-C8 -64°; hydrogen bond N1-H···N6 2.06 Å", "delta_e_kj_per_mol": 21.9}